Computed tautomeric equilibria (gas phase, 298.15 K, ±0.018 eV)

tautomer A: tautomer B; ΔH (A to B) (eV); ΔG (A to B) (eV); B at equilibrium (%)
N#CCC(=O)NCCO: N#CCC(O)=NCCO; 0.688; 0.678; <1
N#CCC(=O)NCCO: N#CC=C(O)NCCO; 0.642; 0.659; <1
O=Cc1ncnc(O)n1: O=Cc1ncnc(=O)[nH]1; -0.078; -0.078; 95
O=Cc1ncnc(O)n1: O=Cc1nc[nH]c(=O)n1; 0.055; 0.044; 15
O=Cc1ncnc(O)n1: O=Cc1nc(=O)nc[nH]1; 0.209; 0.194; <1
NC(=O)C=CB(O)O: N=C(O)C=CB(O)O; 0.650; 0.631; <1
COCC(=O)N(C)C: COC=C(O)N(C)C; 0.920; 0.966; <1
O=C(O)CN(O)C(=O)O: O=C(O)N(O)C=C(O)O; 0.988; 0.982; <1
C=CCOC(=O)C(N)F: C=CCOC(O)C(=N)F; 0.731; 0.745; <1
C=CCOC(=O)C(N)F: C=CCOC(O)=C(N)F; 1.242; 1.251; <1
NC(=O)c1cocc1O: N=C(O)C1=COCC1=O; 0.401; 0.427; <1
NC(=O)c1cocc1O: NC(=O)C1=COCC1=O; -0.189; -0.170; >99
NC(=O)c1cocc1O: N=C(O)c1cocc1O; 0.545; 0.592; <1
CC(C=O)N=O: CC(=CO)N=O; -0.160; -0.122; >99
CC(C=O)N=O: CC(C=O)=NO; -0.937; -0.923; >99
NC1COC(C=O)C1: NC1COC(=CO)C1; 0.257; 0.237; <1
CP(C)c1cc[nH]n1: CP(C)c1ccn[nH]1; -0.047; -0.050; 88
CC(C)C=CN: CC(C)CC=N; -0.093; -0.092; 97